**Vibrations, computed (isolated molecules, harmonic)**

**C=C[C@H](C[C@@H](C=C)c1cccs1)C(=C)C, C14H18S**

Vibrational wavenumbers, cm⁻¹: 33, 38, 56, 66, 77, 87, 95, 153, 170, 185, 211, 242, 282, 304, 347, 378, 424, 437, 458, 526, 550, 562, 596, 626, 655, 657, 705, 729, 732, 764, 799, 840, 868, 912, 918, 927, 934, 935, 944, 973, 991, 1015, 1022, 1032, 1036, 1059, 1071, 1085, 1098, 1140, 1153, 1188, 1213, 1250, 1277, 1301, 1310, 1321, 1323, 1331, 1355, 1389, 1399, 1414, 1454, 1455, 1460, 1481, 1485, 1497, 1506, 1578, 1685, 1690, 1700, 3022, 3027, 3030, 3045, 3080, 3089, 3127, 3136, 3136, 3142, 3145, 3156, 3207, 3222, 3226, 3235, 3240, 3255
Zero-point energy: 175.1 kcal/mol
Entropy at 298.15 K (vibrations below 60 cm^-1 counted as 60): 540.9 J/(mol K)
Rotational constants (GHz): 0.675, 0.385, 0.355

**N#CCc1ncccc1CN, C8H9N3**

Vibrational wavenumbers, cm⁻¹: 36, 92, 102, 152, 226, 264, 301, 354, 358, 403, 436, 463, 547, 612, 638, 731, 793, 814, 864, 873, 934, 949, 967, 999, 1000, 1054, 1088, 1131, 1173, 1196, 1226, 1255, 1273, 1314, 1329, 1343, 1428, 1463, 1480, 1493, 1527, 1624, 1639, 1658, 2293, 3007, 3074, 3084, 3140, 3177, 3183, 3212, 3502, 3590
Zero-point energy: 101.3 kcal/mol
Entropy at 298.15 K (vibrations below 60 cm^-1 counted as 60): 411.4 J/(mol K)
Rotational constants (GHz): 1.576, 0.963, 0.709